Bond dissociation enthalpy by substituent (calculated, isolated molecules, 298.15 K, machine-learned potential, ±0.5 kcal/mol)

substituent	molecule	product	bond dissociation enthalpy (kcal/mol)
2-furyl	NC(CC1CC1)c1ccco1	N[CH]c1ccco1 + [CH2]C1CC1	67.4
cyano	N#CC(N)CC1CC1	N#C[CH]N + [CH2]C1CC1	72.1
fluoromethyl	NC(CF)CC1CC1	N[CH]CF + [CH2]C1CC1	79.0
allyl	C=CCC(N)CC1CC1	C=CC[CH]N + [CH2]C1CC1	79.5
methoxymethyl	COCC(N)CC1CC1	COC[CH]N + [CH2]C1CC1	80.2
cyanomethyl	N#CCC(N)CC1CC1	N#CC[CH]N + [CH2]C1CC1	80.9
hydroxymethyl	NC(CO)CC1CC1	N[CH]CO + [CH2]C1CC1	81.4
2-hydroxyethyl	NC(CCO)CC1CC1	N[CH]CCO + [CH2]C1CC1	81.7

substituent	molecule	product	bond dissociation enthalpy (kcal/mol)
cyclopropyl	O=C(O)NC1CC1	O=[C]NC1CC1 + [OH]	109.1
4-fluorophenyl	O=C(O)Nc1ccc(F)cc1	O=[C]Nc1ccc(F)cc1 + [OH]	109.2
ethyl	CCNC(=O)O	CCN[C]=O + [OH]	109.3
4-chlorophenyl	O=C(O)Nc1ccc(Cl)cc1	O=[C]Nc1ccc(Cl)cc1 + [OH]	109.3
2-oxopropyl	CC(=O)CNC(=O)O	CC(=O)CN[C]=O + [OH]	109.4
aminomethyl	NCNC(=O)O	NCN[C]=O + [OH]	109.4
4-cyanophenyl	N#Cc1ccc(NC(=O)O)cc1	N#Cc1ccc(N[C]=O)cc1 + [OH]	109.8
cyano	N#CNC(=O)O	N#CN[C]=O + [OH]	111.2

substituent	molecule	product	bond dissociation enthalpy (kcal/mol)
4-methoxyphenyl	COc1ccc(CC(CN)CC(=O)O)cc1	COc1ccc(C[C](CN)CC(=O)O)cc1 + [H]	95.9
chloro	NCC(CCl)CC(=O)O	NC[C](CCl)CC(=O)O + [H]	96.0
H	CC(CN)CC(=O)O	C[C](CN)CC(=O)O + [H]	96.1
4-chlorophenyl	NCC(CC(=O)O)Cc1ccc(Cl)cc1	NC[C](CC(=O)O)Cc1ccc(Cl)cc1 + [H]	96.2
cyanomethyl	N#CCCC(CN)CC(=O)O	N#CCC[C](CN)CC(=O)O + [H]	96.8
nitro	NCC(CC(=O)O)C[N+](=O)[O-]	NC[C](CC(=O)O)C[N+](=O)[O-] + [H]	97.8